# Computed isomers (isolated molecules, 298.15 K, machine-learned potential, ±0.3 kcal/mol)

## C8H11NO3S

isomer: enthalpy above the lowest of these (kcal/mol)
CS(=O)(=O)[C@H]1CC[C@H](CC#N)C1=O: 0.5
CS(=O)(=O)[C@H]1CC[C@@H](CC#N)C1=O: 0.0

## C7H14BrN

CC(C)[C@H]1CCN(Br)C1: 28.1
CCN1CCC(Br)CC1: 9.3
CC(C)[C@H]1CCN[C@H]1Br: 2.8
NC[C@@H]1CC[C@@H](Br)CC1: 0.0

## C14H25N3O2

CC(C)([C@H](N)C(N)=O)[C@@]12CCC[C@]13NC[C@@H]3CCO2: 2.1
CC(C)([C@H](N)C(N)=O)[C@]12CCC[C@]13NC[C@H]3CCO2: 0.0